**Bond dissociation enthalpy by substituent, computed (gas phase, 298.15 K, ±0.03 eV)**

{"substituent": "H", "molecule": "Fc1ccc2ccccc2n1", "product": "Fc1[c]cc2ccccc2n1 + [H]", "bond_dissociation_enthalpy_ev": 4.988}
{"substituent": "benzyl", "molecule": "Fc1ccc2ccc(Cc3ccccc3)cc2n1", "product": "Fc1[c]cc2ccc(Cc3ccccc3)cc2n1 + [H]", "bond_dissociation_enthalpy_ev": 4.988}
{"substituent": "formyl", "molecule": "O=Cc1ccc2ccc(F)nc2c1", "product": "O=Cc1ccc2c[c]c(F)nc2c1 + [H]", "bond_dissociation_enthalpy_ev": 4.995}
{"substituent": "acetamido", "molecule": "CC(=O)Nc1ccc2ccc(F)nc2c1", "product": "CC(=O)Nc1ccc2c[c]c(F)nc2c1 + [H]", "bond_dissociation_enthalpy_ev": 4.996}
{"substituent": "amino", "molecule": "Nc1ccc2ccc(F)nc2c1", "product": "Nc1ccc2c[c]c(F)nc2c1 + [H]", "bond_dissociation_enthalpy_ev": 4.998}
{"substituent": "fluoro", "molecule": "Fc1ccc2ccc(F)nc2c1", "product": "Fc1ccc2c[c]c(F)nc2c1 + [H]", "bond_dissociation_enthalpy_ev": 5.000}
{"substituent": "hydroxy", "molecule": "Oc1ccc2ccc(F)nc2c1", "product": "Oc1ccc2c[c]c(F)nc2c1 + [H]", "bond_dissociation_enthalpy_ev": 5.000}
{"substituent": "nitro", "molecule": "O=[N+]([O-])c1ccc2ccc(F)nc2c1", "product": "O=[N+]([O-])c1ccc2c[c]c(F)nc2c1 + [H]", "bond_dissociation_enthalpy_ev": 5.002}